**Conformers, calculated (isolated molecules, atoms numbered as in the SMILES, hydrogens last, machine-learned potential, ±0.1 kcal/mol)**

O=C(CF)C[C@@H](O)[C@@H]1CO1

conformer	shape	relative energy (kcal/mol)
1	O1-C2-C3-F4 -179°; O1-C2-C5-C6 -4°; C2-C5-C6-O7 62°; C5-C6-O7-H16 -65°; C5-C6-C8-C9 139°; hydrogen bond O7-H···O1 2.14 Å	0.00
2	O1-C2-C3-F4 178°; O1-C2-C5-C6 6°; C2-C5-C6-O7 -57°; C5-C6-O7-H16 59°; C5-C6-C8-C9 136°; hydrogen bond O7-H···O1 2.09 Å	0.64
3	O1-C2-C3-F4 -158°; O1-C2-C5-C6 -80°; C2-C5-C6-O7 -53°; C5-C6-O7-H16 168°; C5-C6-C8-C9 -92°; hydrogen bond O7-H···O10 2.21 Å	0.87
4	O1-C2-C3-F4 -154°; O1-C2-C5-C6 -124°; C2-C5-C6-O7 51°; C5-C6-O7-H16 166°; C5-C6-C8-C9 -88°; hydrogen bond O7-H···O10 2.21 Å	0.91

O=C(CF)C[C@@H](O)[C@H]1CO1

conformer	shape	relative energy (kcal/mol)
1	O1-C2-C3-F4 176°; O1-C2-C5-C6 69°; C2-C5-C6-O7 -59°; C5-C6-O7-H16 34°; C5-C6-C8-C9 -138°; hydrogen bond O7-H···O1 2.03 Å	0.00
2	O1-C2-C3-F4 -178°; O1-C2-C5-C6 -1°; C2-C5-C6-O7 167°; C5-C6-O7-H16 77°; C5-C6-C8-C9 -150°; hydrogen bond O7-H···O10 2.22 Å	0.17
3	O1-C2-C3-F4 175°; O1-C2-C5-C6 -5°; C2-C5-C6-O7 60°; C5-C6-O7-H16 -62°; C5-C6-C8-C9 -132°; hydrogen bond O7-H···O1 2.08 Å	0.42
4	O1-C2-C3-F4 171°; O1-C2-C5-C6 90°; C2-C5-C6-O7 54°; C5-C6-O7-H16 68°; C5-C6-C8-C9 -149°	0.45
5	O1-C2-C3-F4 164°; O1-C2-C5-C6 39°; C2-C5-C6-O7 -63°; C5-C6-O7-H16 46°; C5-C6-C8-C9 -86°; hydrogen bond O7-H···O1 1.98 Å	1.33

O=C(CF)C[C@@H](O)F

conformer	shape	relative energy (kcal/mol)
1	O1-C2-C3-F4 170°; O1-C2-C5-C6 22°; C2-C5-C6-O7 -55°; C5-C6-O7-H14 49°; hydrogen bond O7-H···O1 1.95 Å	0.00
2	O1-C2-C3-F4 -172°; O1-C2-C5-C6 -14°; C2-C5-C6-O7 171°; C5-C6-O7-H14 -175°	1.91
3	O1-C2-C3-F4 160°; O1-C2-C5-C6 65°; C2-C5-C6-O7 64°; C5-C6-O7-H14 -171°	2.21
4	O1-C2-C3-F4 179°; O1-C2-C5-C6 -7°; C2-C5-C6-O7 63°; C5-C6-O7-H14 -68°; hydrogen bond O7-H···O1 2.14 Å	2.80

O=C(CF)C[C@@H](O)c1ccc(Cl)cc1

conformer	shape	relative energy (kcal/mol)
1	O1-C2-C3-F4 175°; O1-C2-C5-C6 -4°; C2-C5-C6-O7 60°; C5-C6-O7-H20 -65°; C5-C6-C8-C9 81°; hydrogen bond O7-H···O1 2.09 Å	0.00
2	O1-C2-C3-F4 165°; O1-C2-C5-C6 63°; C2-C5-C6-O7 -67°; C5-C6-O7-H20 38°; C5-C6-C8-C9 64°; hydrogen bond O7-H···O1 2.03 Å	1.25
3	O1-C2-C3-F4 170°; O1-C2-C5-C6 20°; C2-C5-C6-O7 -62°; C5-C6-O7-H20 54°; C5-C6-C8-C9 61°; hydrogen bond O7-H···O1 2.01 Å	1.36
4	O1-C2-C3-F4 175°; O1-C2-C5-C6 15°; C2-C5-C6-O7 -61°; C5-C6-O7-H20 57°; C5-C6-C8-C9 54°; hydrogen bond O7-H···O1 2.04 Å	1.38
5	O1-C2-C3-F4 170°; O1-C2-C5-C6 38°; C2-C5-C6-O7 -66°; C5-C6-O7-H20 49°; C5-C6-C8-C9 58°; hydrogen bond O7-H···O1 2.00 Å	1.47

O=C(CO)C[C@@H](O)S

conformer	shape	relative energy (kcal/mol)
1	O1-C2-C3-O4 1°; C2-C3-O4-H11 -1°; O1-C2-C5-C6 66°; C2-C5-C6-O7 61°; C5-C6-O7-H15 179°; hydrogen bond O4-H···O1 2.05 Å	0.00
2	O1-C2-C3-O4 0°; C2-C3-O4-H11 1°; O1-C2-C5-C6 -72°; C2-C5-C6-O7 -53°; C5-C6-O7-H15 165°; hydrogen bond O4-H···O1 2.04 Å	0.25
3	O1-C2-C3-O4 5°; C2-C3-O4-H11 -7°; O1-C2-C5-C6 48°; C2-C5-C6-O7 -61°; C5-C6-O7-H15 43°; hydrogen bond O4-H···O1 2.06 Å; hydrogen bond O7-H···O1 1.97 Å	0.90
4	O1-C2-C3-O4 -2°; C2-C3-O4-H11 3°; O1-C2-C5-C6 -54°; C2-C5-C6-O7 166°; C5-C6-O7-H15 76°; hydrogen bond O4-H···O1 2.05 Å	1.19
5	O1-C2-C3-O4 2°; C2-C3-O4-H11 -3°; O1-C2-C5-C6 132°; C2-C5-C6-O7 179°; C5-C6-O7-H15 170°; hydrogen bond O4-H···O1 2.02 Å	1.66

O=C(CO)C[C@@H](O)c1ccc(Cl)cc1

conformer	shape	relative energy (kcal/mol)
1	O1-C2-C3-O4 -4°; C2-C3-O4-H17 4°; O1-C2-C5-C6 -15°; C2-C5-C6-O7 63°; C5-C6-O7-H21 -61°; hydrogen bond O4-H···O1 2.04 Å; hydrogen bond O7-H···O1 2.07 Å	0.00
2	O1-C2-C3-O4 1°; C2-C3-O4-H17 -1°; O1-C2-C5-C6 67°; C2-C5-C6-O7 62°; C5-C6-O7-H21 -176°; hydrogen bond O4-H···O1 2.04 Å	0.91
3	O1-C2-C3-O4 1°; C2-C3-O4-H17 -1°; O1-C2-C5-C6 -65°; C2-C5-C6-O7 178°; C5-C6-O7-H21 -64°; hydrogen bond O4-H···O1 2.04 Å	2.15
4	O1-C2-C3-O4 -172°; C2-C3-O4-H17 59°; O1-C2-C5-C6 85°; C2-C5-C6-O7 58°; C5-C6-O7-H21 178°; hydrogen bond O4-H···O7 1.98 Å	2.17
5	O1-C2-C3-O4 3°; C2-C3-O4-H17 -4°; O1-C2-C5-C6 -92°; C2-C5-C6-O7 -66°; C5-C6-O7-H21 177°; hydrogen bond O4-H···O1 2.02 Å	2.58